Computed conformers of C=C[C@@H]1CCC[C@@H](OC)C1 (gas phase, atoms numbered as in the SMILES, hydrogens last, from a machine-learned potential, ±0.4 kJ/mol)

| conformer | shape | ΔE (kJ/mol) |
| --- | --- | --- |
| 1 | C1-C2-C3-C4 -119°; C6-C7-O8-C9 -172°; C2 on C3 equatorial; O8 on C7 axial | 0.00 |
| 2 | C1-C2-C3-C4 -119°; C6-C7-O8-C9 -70°; C2 on C3 equatorial; O8 on C7 axial | 0.46 |
| 3 | C1-C2-C3-C4 2°; C6-C7-O8-C9 -74°; C2 on C3 equatorial; O8 on C7 axial | 1.57 |
| 4 | C1-C2-C3-C4 0°; C6-C7-O8-C9 -167°; C2 on C3 equatorial; O8 on C7 axial | 1.67 |
| 5 | C1-C2-C3-C4 134°; C6-C7-O8-C9 -163°; C2 on C3 axial; O8 on C7 equatorial | 7.12 |